Electron affinities of radicals, calculated (gas phase, 298.15 K, from a machine-learned potential, ±0.03 eV):

| radical | anion | electron affinity (eV) |
| --- | --- | --- |
| [NH]C(CCc1ccccc1)CCc1ccccc1 | [NH-]C(CCc1ccccc1)CCc1ccccc1 | 1.349 |